Computed vibrations (isolated molecules, harmonic):

CS(=O)(=O)[C@H]1CCC=C[C@@H]1CCl, C8H13ClO2S

Harmonic vibrations (cm^-1): 31, 43, 92, 121, 174, 204, 205, 247, 258, 295, 337, 353, 381, 445, 484, 505, 537, 596, 696, 703, 710, 770, 807, 880, 889, 915, 955, 968, 984, 986, 1010, 1059, 1066, 1095, 1113, 1174, 1181, 1206, 1213, 1251, 1281, 1294, 1318, 1342, 1351, 1360, 1380, 1382, 1396, 1428, 1461, 1467, 1487, 1493, 1500, 1714, 3001, 3024, 3053, 3059, 3065, 3078, 3100, 3107, 3153, 3166, 3180, 3184, 3187
Zero-point energy: 128.6 kcal/mol
Entropy at 298.15 K (vibrations below 60 cm^-1 counted as 60): 460.6 J/(mol K)
Rotational constants (GHz): 0.955, 0.610, 0.459

C=C(C)/C=C(/O)CBr, C6H9BrO

Harmonic vibrations (cm^-1): 44, 98, 156, 160, 188, 193, 345, 355, 414, 460, 494, 508, 571, 694, 727, 853, 875, 909, 916, 919, 1018, 1029, 1072, 1150, 1221, 1235, 1274, 1322, 1411, 1423, 1447, 1477, 1488, 1502, 1680, 1719, 3034, 3097, 3108, 3132, 3145, 3159, 3200, 3235, 3758
Zero-point energy: 86.1 kcal/mol
Entropy at 298.15 K (vibrations below 60 cm^-1 counted as 60): 405.3 J/(mol K)
Rotational constants (GHz): 2.543, 0.628, 0.573

CC[C@H](Cl)OC(C)=O, C5H9ClO2

Harmonic vibrations (cm^-1): 54, 70, 94, 117, 176, 196, 246, 342, 387, 431, 470, 599, 649, 774, 794, 908, 927, 995, 1041, 1072, 1080, 1138, 1176, 1255, 1276, 1313, 1370, 1397, 1414, 1419, 1480, 1487, 1490, 1507, 1517, 1824, 3046, 3065, 3067, 3107, 3123, 3134, 3138, 3143, 3185
Zero-point energy: 86.5 kcal/mol
Entropy at 298.15 K (vibrations below 60 cm^-1 counted as 60): 408.2 J/(mol K)
Rotational constants (GHz): 1.969, 1.298, 0.912

C#CC/C=N/CC(C)(C)C, C9H15N

Harmonic vibrations (cm^-1): 25, 51, 101, 112, 191, 219, 262, 270, 284, 295, 316, 325, 351, 383, 412, 470, 537, 582, 645, 659, 760, 864, 925, 942, 953, 956, 961, 964, 1000, 1043, 1072, 1090, 1113, 1220, 1240, 1254, 1294, 1310, 1324, 1368, 1396, 1401, 1404, 1430, 1468, 1484, 1488, 1493, 1494, 1511, 1512, 1526, 1728, 2178, 2963, 3015, 3022, 3025, 3030, 3042, 3056, 3096, 3098, 3100, 3105, 3113, 3115, 3126, 3465
Zero-point energy: 137.3 kcal/mol
Entropy at 298.15 K (vibrations below 60 cm^-1 counted as 60): 447.8 J/(mol K)
Rotational constants (GHz): 2.713, 0.579, 0.544